## Bond dissociation enthalpies (computed, isolated molecules, 298.15 K, some bonds left out, machine-learned potential, ±0.5 kcal/mol)

### CC(N)C(=O)NCCN

bond	radicals formed	bond dissociation enthalpy (kcal/mol)
N-H	CC(N)C(=O)[N]CCN + hydrogen atom ([H])	109.6
C-H	[CH2]C(N)C(=O)NCCN + hydrogen atom ([H])	102.4
N-H	CC([NH])C(=O)NCCN + hydrogen atom ([H])	100.4
N-H	CC(N)C(=O)NCC[NH] + hydrogen atom ([H])	99.5
C-N	CC(N)C([NH])=O + [CH2]CN	99.3
C-N	CC(N)[C]=O + [NH]CCN	97.8
C-H	CC(N)C(=O)N[CH]CN + hydrogen atom ([H])	92.0
C-H	CC(N)C(=O)NC[CH]N + hydrogen atom ([H])	90.6
C-N	[CH2]CNC(=O)C(C)N + amino radical ([NH2])	87.2
C-H	C[C](N)C(=O)NCCN + hydrogen atom ([H])	85.7
C-C	C[CH]N + NCCN[C]=O	81.7
C-N	C[CH]C(=O)NCCN + amino radical ([NH2])	81.6
C-C	[CH2]NC(=O)C(C)N + [CH2]N	76.5
C-C	methyl radical ([CH3]) + N[CH]C(=O)NCCN	73.8

### C=CCC(=NO)C(C)C

bond	radicals formed	bond dissociation enthalpy (kcal/mol)
C-H	[CH]=CCC(=NO)C(C)C + hydrogen atom ([H])	111.0
C-H	C=[C]CC(=NO)C(C)C + hydrogen atom ([H])	108.2
C-H	[CH2]C(C)C(CC=C)=NO + hydrogen atom ([H])	101.6
C-C	C=CC[C]=NO + isopropyl radical (C[CH]C)	95.0
C-H	C=CCC(=NO)[C](C)C + hydrogen atom ([H])	89.2
C-C	vinyl radical ([CH]=C) + [CH2]C(=NO)C(C)C	88.1
C-H	C=C[CH]C(=NO)C(C)C + hydrogen atom ([H])	86.0
O-H	C=CCC(=N[O])C(C)C + hydrogen atom ([H])	84.8
C-C	allyl radical ([CH2]C=C) + CC(C)[C]=NO	81.2
N-O	C=CCC(=[N])C(C)C + hydroxyl radical ([OH])	61.7

### O=CC1CC(C(F)(F)F)CCC1=O

bond	radicals formed	bond dissociation enthalpy (kcal/mol)
C-F	O=CC1CC([C](F)F)CCC1=O + fluorine atom ([F])	127.7
C-H	O=CC1C[C](C(F)(F)F)CCC1=O + hydrogen atom ([H])	100.3
C-C	O=CC1C[CH]CCC1=O + F[C](F)F	99.7
C-H	O=CC1[CH]C(C(F)(F)F)CCC1=O + hydrogen atom ([H])	99.7
C-H	O=CC1CC(C(F)(F)F)[CH]CC1=O + hydrogen atom ([H])	98.8
C-H	O=CC1CC(C(F)(F)F)C[CH]C1=O + hydrogen atom ([H])	90.3
C-H	O=[C]C1CC(C(F)(F)F)CCC1=O + hydrogen atom ([H])	89.8
C-H	O=C[C]1CC(C(F)(F)F)CCC1=O + hydrogen atom ([H])	85.4
C-C	formyl radical ([CH]=O) + O=C1[CH]CC(C(F)(F)F)CC1	73.2

### O=CC1=CC2CCC1C2

bond	radicals formed	bond dissociation enthalpy (kcal/mol)
C-H	O=CC1=[C]C2CCC1C2 + hydrogen atom ([H])	114.2
C-H	O=CC1=CC2CC[C]1C2 + hydrogen atom ([H])	110.1
C-H	O=CC1=C[C]2CCC1C2 + hydrogen atom ([H])	108.5
C-H	O=CC1=CC2[CH]C1CC2 + hydrogen atom ([H])	105.2
C-C	formyl radical ([CH]=O) + [C]1=CC2CCC1C2	102.5
C-H	O=CC1=CC2C[CH]C1C2 + hydrogen atom ([H])	99.5
C-H	O=CC1=CC2[CH]CC1C2 + hydrogen atom ([H])	98.9
C-H	O=[C]C1=CC2CCC1C2 + hydrogen atom ([H])	90.4

### N#CCS

bond	radicals formed	bond dissociation enthalpy (kcal/mol)
C-C	[C]#N + [CH2]S	110.8
S-H	N#CC[S] + hydrogen atom ([H])	88.0
C-H	N#C[CH]S + hydrogen atom ([H])	85.9
C-S	[CH2]C#N + sulfanyl radical ([SH])	64.4